Conformers of O=[N+]([O-])CC[C@@H](Cl)C(F)(F)F (calculated, isolated molecules, atoms numbered as in the SMILES, hydrogens last, machine-learned potential, ±0.4 kJ/mol):

| conformer | shape | ΔE (kJ/mol) |
| --- | --- | --- |
| 1 | O1-N2-C4-C5 85°; N2-C4-C5-C6 67°; C4-C5-C6-Cl7 65°; C5-C6-C8-F9 -58° | 0.00 |
| 2 | O1-N2-C4-C5 89°; N2-C4-C5-C6 173°; C4-C5-C6-Cl7 62°; C5-C6-C8-F9 60° | 4.68 |
| 3 | O1-N2-C4-C5 87°; N2-C4-C5-C6 173°; C4-C5-C6-Cl7 -61°; C5-C6-C8-F9 172° | 6.41 |
| 4 | O1-N2-C4-C5 84°; N2-C4-C5-C6 -68°; C4-C5-C6-Cl7 163°; C5-C6-C8-F9 -57° | 7.38 |
| 5 | O1-N2-C4-C5 156°; N2-C4-C5-C6 -90°; C4-C5-C6-Cl7 -57°; C5-C6-C8-F9 177° | 8.50 |